Isomers (computed, isolated molecules, 298.15 K)

C15H28O2S (±1.2 kJ/mol)

isomer: ΔH relative to the lowest isomer listed (kJ/mol)
CCC(C)(C)[C@]12CCCC[C@H]1[C@H](S(C)(=O)=O)CC2: 0
CCC(C)(C)[C@]12CCCC[C@H]1[C@@H](S(C)(=O)=O)CC2: 21
CCC(C)(C)[C@]12CCCC[C@@H]1[C@@H](S(C)(=O)=O)CC2: 44
CCC(C)(C)[C@]12CCCC[C@@H]1[C@H](S(C)(=O)=O)CC2: 72

C11H20N2O2Si (±1.1 kJ/mol)

C[Si](C)(C)[C@]1([N+](=O)[O-])CCCCC[C@@H]1C#N: 0
C[Si](C)(C)[C@]1([N+](=O)[O-])CCCCC[C@H]1C#N: 12

C5H5N5O3 (±2 kJ/mol)

NC(=O)NC(=O)Oc1ncncn1: 0
CC(=O)Nc1cnc([N+](=O)[O-])nn1: 483
N#Cc1[nH]nnc1C[C@H](O)[N+](=O)[O-]: 502

C7H13BO2S (±0.9 kJ/mol)

CS[C@H]1C=CCC[C@@H]1B(O)O: 0
CS[C@H]1C=CCC[C@H]1B(O)O: 10

C17H27BN2O3S (±1.4 kJ/mol)

CSc1ncc2c(n1)CC[C@H](B(O)O)[C@@H]2COC1CCCCCC1: 0
CSc1ncc2c(n1)CC[C@H](B(O)O)[C@H]2COC1CCCCCC1: 8

C3H7NO (±0.6 kJ/mol)

C[C@H]1O[C@@H]1N: 0
C[C@H]1O[C@H]1N: 4

C16H21NO (±1.2 kJ/mol)

O=C(Cc1ccccn1)[C@H]1CCC[C@H]2CCC[C@@H]21: 0
O=C(Cc1ccccn1)[C@H]1CCC[C@@H]2CCC[C@@H]21: 1
O=C(Cc1ccccn1)[C@H]1CCC[C@H]2CCC[C@H]21: 5
O=C(Cc1ccccn1)[C@H]1CCC[C@@H]2CCC[C@H]21: 10

C9H9BN2O6 (±3 kJ/mol)

N#Cc1conc1OC(=O)[C@H]1C[C@@H](B(O)O)CO1: 0
O=C(Cc1ccc([N+](=O)[O-])cc1)O/N=C/B(O)O: 164